**Computed reaction energies (gas phase, 298.15 K, from a machine-learned potential, ±0.5 kcal/mol)**

| reaction | reaction enthalpy (kcal/mol) | Gibbs energy of reaction (kcal/mol) |
| --- | --- | --- |
| OCCC1SCCS1 + chlorine (ClCl) = OC(Cl)CC1SCCS1 + hydrogen chloride (Cl) | -34.8 | -33.8 |
| OCCC1SCCS1 + hydrogen peroxide (OO) = O=S1CCSC1CCO + water (O) | -53.8 | -51.9 |
| CC(C)(C)CSCBr + hydrogen chloride (Cl) = CC(C)(C)CSCCl + hydrogen bromide (Br) | 2.5 | 2.4 |
| CC(C)(C)CSCBr + ammonia (N) = CC(C)(C)CSCN + hydrogen bromide (Br) | 3.3 | 3.5 |
| [N-]=[N+]=NCO = [N-]=[N+]=NC=O + hydrogen ([H][H]) | 8.7 | 0.5 |
| [N-]=[N+]=NCO + acetylene (C#C) = OCn1ccnn1 | -65.0 | -52.6 |
| CN=C[N+](=O)[O-] + hydrogen ([H][H]) = CNC[N+](=O)[O-] | -29.7 | -20.8 |
| CN=C[N+](=O)[O-] + 3 hydrogen ([H][H]) = CN=CN + 2 water (O) | -119.6 | -115.7 |